Enthalpies of homolysis of CN(C)C1CNC1=O, computed (gas phase, 298.15 K, some bonds left out, machine-learned potential, ±0.5 kcal/mol):

bond	radicals formed	enthalpy of homolysis (kcal/mol)
C-H	CN(C)C1[CH]NC1=O + [H]	98.5
C-H	[CH2]N(C)C1CNC1=O + [H]	93.4
C-H	CN(C)[C]1CNC1=O + [H]	86.1
C-N	C[N]C + O=C1[CH]CN1	80.7
C-N	[CH3] + C[N]C1CNC1=O	76.8